Tautomeric equilibria, computed (isolated molecules, 298.15 K, ±0.3 kcal/mol)

tautomer A             tautomer B             ΔH (A to B) (kcal/mol)  ΔG (A to B) (kcal/mol)
CC(C)c1nccc(C#N)n1     CC(C)=C1N=C(C#N)C=CN1  20.9                    19.8
C#CCC(N)C=O            C#CCC(N)=CO            4.5                     4.4
C#CCC(N)C=O            C#CCC(=N)CO            3.1                     3.3
C#CCC(N)C=O            C#CC=C(N)CO            0.1                     0.4
CC(=O)c1cccc(C=CCN)c1  C=C(O)c1cccc(C=CCN)c1  12.4                    12.8